**Calculated isomers (gas phase, 298.15 K)**

C7H15NO (±0.8 kJ/mol):

isomer: ΔH relative to the lowest isomer listed (kJ/mol)
- CC(C)(C)/C=C(\O)CN: 0.0
- CC(C)(C)/C=C(/O)CN: 15.8

C5H7NO4 (±1.9 kJ/mol):

- NC(=O)C/C(O)=C/C(=O)O: 0.0
- CC(=O)OC(=O)C(=O)CN: 111.2
- O=[N+]([O-])C/C(O)=C/[C@H]1CO1: 532.1

C12H19N3O5S (±1.3 kJ/mol):

- NN[C@H](CO)[C@@H]1CC[C@@H](C(=O)C#CS(=O)(=O)CC(N)=O)C1: 0.0
- NN[C@H](CO)[C@H]1CC[C@@H](C(=O)C#CS(=O)(=O)CC(N)=O)C1: 6.8
- NN[C@H](CO)[C@H]1CC[C@H](C(=O)C#CS(=O)(=O)CC(N)=O)C1: 13.1
- NN[C@H](CO)[C@@H]1CC[C@H](C(=O)C#CS(=O)(=O)CC(N)=O)C1: 13.2

C7H13BrO5S2 (±1 kJ/mol):

- CS(=O)(=O)[C@H]1C[C@H](Br)O[C@@H](S(C)(=O)=O)C1: 0.0
- CS(=O)(=O)[C@H]1C[C@@H](Br)O[C@H](S(C)(=O)=O)C1: 7.4
- CS(=O)(=O)[C@H]1C[C@H](Br)O[C@H](S(C)(=O)=O)C1: 14.0
- CS(=O)(=O)[C@@H]1C[C@H](Br)O[C@H](S(C)(=O)=O)C1: 18.2

C4H3F6N (±2 kJ/mol):

- N=C(CC(F)(F)F)C(F)(F)F: 0.0
- FC(F)(F)[C@H]1C[N@]1C(F)(F)F: 58.3

C18H23O2PS (±1.3 kJ/mol):

- C#Cc1c(C)cc2c(c1P(C)C)[C@H](SC)[C@H](C(=O)OC)[C@H]2C: 0.0
- C#Cc1c(C)cc2c(c1P(C)C)[C@H](SC)[C@@H](C(=O)OC)[C@@H]2C: 8.8
- C#Cc1c(C)cc2c(c1P(C)C)[C@H](SC)[C@@H](C(=O)OC)[C@H]2C: 10.0
- C#Cc1c(C)cc2c(c1P(C)C)[C@H](SC)[C@H](C(=O)OC)[C@@H]2C: 15.6